Enthalpies of homolysis (calculated, gas phase, 298.15 K, ±2 kJ/mol):

CC#CCC(N)C#N

{"bond": "C-C", "radicals_formed": "methyl radical ([CH3]) + [C]#CCC(N)C#N", "enthalpy_of_homolysis_kj_per_mol": 528.8}
{"bond": "C-C", "radicals_formed": "[C]#CC + [CH2]C(N)C#N", "enthalpy_of_homolysis_kj_per_mol": 526.8}
{"bond": "C-C", "radicals_formed": "CC#CC[CH]N + [C]#N", "enthalpy_of_homolysis_kj_per_mol": 469.6}
{"bond": "N-H", "radicals_formed": "CC#CCC([NH])C#N + hydrogen atom ([H])", "enthalpy_of_homolysis_kj_per_mol": 431.6}
{"bond": "C-H", "radicals_formed": "[CH2]C#CCC(N)C#N + hydrogen atom ([H])", "enthalpy_of_homolysis_kj_per_mol": 383.0}
{"bond": "C-H", "radicals_formed": "CC#C[CH]C(N)C#N + hydrogen atom ([H])", "enthalpy_of_homolysis_kj_per_mol": 378.9}
{"bond": "C-H", "radicals_formed": "CC#CC[C](N)C#N + hydrogen atom ([H])", "enthalpy_of_homolysis_kj_per_mol": 348.2}
{"bond": "C-N", "radicals_formed": "CC#CC[CH]C#N + amino radical ([NH2])", "enthalpy_of_homolysis_kj_per_mol": 333.0}
{"bond": "C-C", "radicals_formed": "[CH2]C#CC + N#C[CH]N", "enthalpy_of_homolysis_kj_per_mol": 263.4}

CC(=O)C(C)(N)C#N

{"bond": "C-H", "radicals_formed": "[CH2]C(N)(C#N)C(C)=O + hydrogen atom ([H])", "enthalpy_of_homolysis_kj_per_mol": 429.5}
{"bond": "N-H", "radicals_formed": "CC(=O)C(C)([NH])C#N + hydrogen atom ([H])", "enthalpy_of_homolysis_kj_per_mol": 427.1}
{"bond": "C-H", "radicals_formed": "[CH2]C(=O)C(C)(N)C#N + hydrogen atom ([H])", "enthalpy_of_homolysis_kj_per_mol": 403.6}
{"bond": "C-C", "radicals_formed": "C[C](N)C(C)=O + [C]#N", "enthalpy_of_homolysis_kj_per_mol": 388.7}
{"bond": "C-C", "radicals_formed": "methyl radical ([CH3]) + CC(N)([C]=O)C#N", "enthalpy_of_homolysis_kj_per_mol": 361.5}
{"bond": "C-N", "radicals_formed": "C[C](C#N)C(C)=O + amino radical ([NH2])", "enthalpy_of_homolysis_kj_per_mol": 296.4}
{"bond": "C-C", "radicals_formed": "acetyl radical (C[C]=O) + C[C](N)C#N", "enthalpy_of_homolysis_kj_per_mol": 269.5}
{"bond": "C-C", "radicals_formed": "CC(=O)[C](N)C#N + methyl radical ([CH3])", "enthalpy_of_homolysis_kj_per_mol": 258.3}

CC(=O)CC(C)(N)C#N

{"bond": "C-C", "radicals_formed": "C[C](N)CC(C)=O + [C]#N", "enthalpy_of_homolysis_kj_per_mol": 463.7}
{"bond": "N-H", "radicals_formed": "CC(=O)CC(C)([NH])C#N + hydrogen atom ([H])", "enthalpy_of_homolysis_kj_per_mol": 434.7}
{"bond": "C-H", "radicals_formed": "[CH2]C(N)(C#N)CC(C)=O + hydrogen atom ([H])", "enthalpy_of_homolysis_kj_per_mol": 434.0}
{"bond": "C-H", "radicals_formed": "[CH2]C(=O)CC(C)(N)C#N + hydrogen atom ([H])", "enthalpy_of_homolysis_kj_per_mol": 403.8}
{"bond": "C-H", "radicals_formed": "CC(=O)[CH]C(C)(N)C#N + hydrogen atom ([H])", "enthalpy_of_homolysis_kj_per_mol": 402.7}
{"bond": "C-C", "radicals_formed": "methyl radical ([CH3]) + CC(N)(C#N)C[C]=O", "enthalpy_of_homolysis_kj_per_mol": 360.1}
{"bond": "C-C", "radicals_formed": "acetyl radical (C[C]=O) + [CH2]C(C)(N)C#N", "enthalpy_of_homolysis_kj_per_mol": 357.9}
{"bond": "C-N", "radicals_formed": "C[C](C#N)CC(C)=O + amino radical ([NH2])", "enthalpy_of_homolysis_kj_per_mol": 326.9}
{"bond": "C-C", "radicals_formed": "CC(=O)C[C](N)C#N + methyl radical ([CH3])", "enthalpy_of_homolysis_kj_per_mol": 308.6}
{"bond": "C-C", "radicals_formed": "[CH2]C(C)=O + C[C](N)C#N", "enthalpy_of_homolysis_kj_per_mol": 287.7}

CC(=O)NC(C)(N)C#N

{"bond": "C-C", "radicals_formed": "C[C](N)NC(C)=O + [C]#N", "enthalpy_of_homolysis_kj_per_mol": 450.7}
{"bond": "N-H", "radicals_formed": "CC(=O)[N]C(C)(N)C#N + hydrogen atom ([H])", "enthalpy_of_homolysis_kj_per_mol": 447.3}
{"bond": "C-H", "radicals_formed": "[CH2]C(N)(C#N)NC(C)=O + hydrogen atom ([H])", "enthalpy_of_homolysis_kj_per_mol": 437.1}
{"bond": "N-H", "radicals_formed": "CC(=O)NC(C)([NH])C#N + hydrogen atom ([H])", "enthalpy_of_homolysis_kj_per_mol": 433.3}
{"bond": "C-H", "radicals_formed": "[CH2]C(=O)NC(C)(N)C#N + hydrogen atom ([H])", "enthalpy_of_homolysis_kj_per_mol": 419.4}
{"bond": "C-N", "radicals_formed": "acetyl radical (C[C]=O) + CC([NH])(N)C#N", "enthalpy_of_homolysis_kj_per_mol": 399.3}
{"bond": "C-C", "radicals_formed": "methyl radical ([CH3]) + CC(N)(C#N)N[C]=O", "enthalpy_of_homolysis_kj_per_mol": 371.2}
{"bond": "C-N", "radicals_formed": "CC([NH])=O + C[C](N)C#N", "enthalpy_of_homolysis_kj_per_mol": 329.1}
{"bond": "C-C", "radicals_formed": "CC(=O)N[C](N)C#N + methyl radical ([CH3])", "enthalpy_of_homolysis_kj_per_mol": 316.2}
{"bond": "C-N", "radicals_formed": "C[C](C#N)NC(C)=O + amino radical ([NH2])", "enthalpy_of_homolysis_kj_per_mol": 312.3}

CC(=O)OCC(N)C#N

{"bond": "C-C", "radicals_formed": "CC(=O)OC[CH]N + [C]#N", "enthalpy_of_homolysis_kj_per_mol": 453.3}
{"bond": "N-H", "radicals_formed": "CC(=O)OCC([NH])C#N + hydrogen atom ([H])", "enthalpy_of_homolysis_kj_per_mol": 430.9}
{"bond": "C-H", "radicals_formed": "CC(=O)O[CH]C(N)C#N + hydrogen atom ([H])", "enthalpy_of_homolysis_kj_per_mol": 419.6}
{"bond": "C-O", "radicals_formed": "acetyl radical (C[C]=O) + N#CC(N)C[O]", "enthalpy_of_homolysis_kj_per_mol": 418.3}
{"bond": "C-H", "radicals_formed": "[CH2]C(=O)OCC(N)C#N + hydrogen atom ([H])", "enthalpy_of_homolysis_kj_per_mol": 412.7}
{"bond": "C-C", "radicals_formed": "methyl radical ([CH3]) + N#CC(N)CO[C]=O", "enthalpy_of_homolysis_kj_per_mol": 400.4}
{"bond": "C-O", "radicals_formed": "CC([O])=O + [CH2]C(N)C#N", "enthalpy_of_homolysis_kj_per_mol": 374.7}
{"bond": "C-H", "radicals_formed": "CC(=O)OC[C](N)C#N + hydrogen atom ([H])", "enthalpy_of_homolysis_kj_per_mol": 336.0}
{"bond": "C-N", "radicals_formed": "CC(=O)OC[CH]C#N + amino radical ([NH2])", "enthalpy_of_homolysis_kj_per_mol": 331.9}
{"bond": "C-C", "radicals_formed": "[CH2]OC(C)=O + N#C[CH]N", "enthalpy_of_homolysis_kj_per_mol": 305.8}

CC(C)(C)C(C)(N)C#N

{"bond": "C-C", "radicals_formed": "C[C](N)C(C)(C)C + [C]#N", "enthalpy_of_homolysis_kj_per_mol": 470.9}
{"bond": "C-H", "radicals_formed": "[CH2]C(N)(C#N)C(C)(C)C + hydrogen atom ([H])", "enthalpy_of_homolysis_kj_per_mol": 429.0}
{"bond": "N-H", "radicals_formed": "CC(C)(C)C(C)([NH])C#N + hydrogen atom ([H])", "enthalpy_of_homolysis_kj_per_mol": 427.5}
{"bond": "C-H", "radicals_formed": "[CH2]C(C)(C)C(C)(N)C#N + hydrogen atom ([H])", "enthalpy_of_homolysis_kj_per_mol": 426.0}
{"bond": "C-C", "radicals_formed": "methyl radical ([CH3]) + C[C](C)C(C)(N)C#N", "enthalpy_of_homolysis_kj_per_mol": 364.0}
{"bond": "C-N", "radicals_formed": "C[C](C#N)C(C)(C)C + amino radical ([NH2])", "enthalpy_of_homolysis_kj_per_mol": 320.3}
{"bond": "C-C", "radicals_formed": "CC(C)(C)[C](N)C#N + methyl radical ([CH3])", "enthalpy_of_homolysis_kj_per_mol": 308.0}
{"bond": "C-C", "radicals_formed": "tert-butyl radical (C[C](C)C) + C[C](N)C#N", "enthalpy_of_homolysis_kj_per_mol": 292.3}